Calculated conformers (isolated molecules, atoms numbered as in the SMILES, hydrogens last, machine-learned potential, ±0.4 kJ/mol):

**C#C[C@H]1CN(C(F)(F)F)CCO1**

conformer: shape | relative energy (kJ/mol)
1: C4-N5-C6-F7 -177°; C2 on C3 equatorial; C6 on N5 equatorial | 0.00
2: C4-N5-C6-F7 56°; C2 on C3 axial; C6 on N5 equatorial | 1.18
3: C4-N5-C6-F7 -62° | 27.38
4: C4-N5-C6-F7 -50° | 29.14

**CC(C)(C)C[C@H](N)CC(F)(F)F**

1: C1-C2-C5-C6 -175°; C2-C5-C6-N7 -147°; C5-C6-N7-H25 59°; C5-C6-C8-C9 -162°; C6-C8-C9-F10 61° | 0.00
2: C1-C2-C5-C6 79°; C2-C5-C6-N7 -61°; C5-C6-N7-H25 -177°; C5-C6-C8-C9 -170°; C6-C8-C9-F10 173° | 1.00
3: C1-C2-C5-C6 173°; C2-C5-C6-N7 -91°; C5-C6-N7-H25 -60°; C5-C6-C8-C9 -81°; C6-C8-C9-F10 60° | 5.16
4: C1-C2-C5-C6 -163°; C2-C5-C6-N7 -62°; C5-C6-N7-H25 -177°; C5-C6-C8-C9 -70°; C6-C8-C9-F10 -167° | 5.57
5: C1-C2-C5-C6 -87°; C2-C5-C6-N7 -169°; C5-C6-N7-H25 179°; C5-C6-C8-C9 -172°; C6-C8-C9-F10 176° | 8.90

**OB(O)[C@H]1CC[C@H](C(F)(F)F)C1**

1: H13-O1-B2-O3 -179°; O1-B2-O3-H14 0°; O1-B2-C4-C5 111°; C6-C7-C8-F9 177° | 0.00
2: H13-O1-B2-O3 0°; O1-B2-O3-H14 1°; O1-B2-C4-C5 -76°; C6-C7-C8-F9 -63° | 11.34
3: H13-O1-B2-O3 0°; O1-B2-O3-H14 0°; O1-B2-C4-C5 -61°; C6-C7-C8-F9 177° | 11.54
4: H13-O1-B2-O3 1°; O1-B2-O3-H14 0°; O1-B2-C4-C5 -50°; C6-C7-C8-F9 176° | 11.79
5: H13-O1-B2-O3 180°; O1-B2-O3-H14 179°; O1-B2-C4-C5 54°; C6-C7-C8-F9 -176° | 15.61

**CS(=O)(=O)CC(=O)C(=O)CCCO**

1: C1-S2-C5-C6 -70°; S2-C5-C6-O7 45°; C5-C6-C8-O9 -33°; C6-C8-C10-C11 -52°; C8-C10-C11-C12 -55°; hydrogen bond O13-H···O4 1.92 Å | 0.00
2: C1-S2-C5-C6 -167°; S2-C5-C6-O7 -32°; C5-C6-C8-O9 21°; C6-C8-C10-C11 87°; C8-C10-C11-C12 -56°; hydrogen bond O13-H···O3 1.92 Å | 9.21
3: C1-S2-C5-C6 -107°; S2-C5-C6-O7 -122°; C5-C6-C8-O9 32°; C6-C8-C10-C11 160°; C8-C10-C11-C12 -64°; hydrogen bond O13-H···O4 2.06 Å | 11.78
4: C1-S2-C5-C6 -71°; S2-C5-C6-O7 84°; C5-C6-C8-O9 -28°; C6-C8-C10-C11 -69°; C8-C10-C11-C12 -68°; hydrogen bond O13-H···O3 2.22 Å | 14.59
5: C1-S2-C5-C6 71°; S2-C5-C6-O7 -66°; C5-C6-C8-O9 -16°; C6-C8-C10-C11 -60°; C8-C10-C11-C12 -51° | 17.43

**O=Cc1cc(CO)on1**

1: O1-C2-C3-C4 -1°; C4-C5-C6-O7 -112°; C5-C6-O7-H14 -63° | 0.00
2: O1-C2-C3-C4 0°; C4-C5-C6-O7 0°; C5-C6-O7-H14 -180° | 2.33
3: O1-C2-C3-C4 -180°; C4-C5-C6-O7 0°; C5-C6-O7-H14 179° | 20.05
4: O1-C2-C3-C4 179°; C4-C5-C6-O7 -56°; C5-C6-O7-H14 -64° | 21.68

**C#CNN(c1ncc(C)s1)[C@H](O)F**

1: C2-N3-N4-C5 -141°; N3-N4-C5-N6 -164°; N3-N4-C11-O12 -176°; N4-C11-O12-H21 -42°; hydrogen bond O12-H···N6 1.83 Å | 0.00
2: C2-N3-N4-C5 -84°; N3-N4-C5-N6 -164°; N3-N4-C11-O12 -170°; N4-C11-O12-H21 -44°; hydrogen bond O12-H···N6 1.85 Å | 6.38
3: C2-N3-N4-C5 56°; N3-N4-C5-N6 -165°; N3-N4-C11-O12 -164°; N4-C11-O12-H21 -48°; hydrogen bond O12-H···N6 1.87 Å | 12.17
4: C2-N3-N4-C5 142°; N3-N4-C5-N6 163°; N3-N4-C11-O12 71°; N4-C11-O12-H21 -39° | 15.07
5: C2-N3-N4-C5 146°; N3-N4-C5-N6 146°; N3-N4-C11-O12 -91°; N4-C11-O12-H21 -57°; hydrogen bond O12-H···N6 1.99 Å | 17.25